Electron affinities of radicals (calculated, gas phase, 298.15 K, ±0.5 kcal/mol):

| radical | anion | electron affinity (kcal/mol) |
| --- | --- | --- |
| CC([CH]C=O)C(F)F | CC([CH-]C=O)C(F)F | 51.6 |
| CC(C)(C)CC([NH])CO | CC(C)(C)CC([NH-])CO | 36.4 |
| CC(C)(C)CC(N)C[O] | CC(C)(C)CC(N)C[O-] | 49.6 |
| C=C(C)B([O])O | C=C(C)B([O-])O | 72.7 |
| CN=C(C)[O] | CN=C(C)[O-] | 58.5 |
| C=CC[C](C#N)CC | C=CC[C-](C#N)CC | 31.8 |